Deprotonation enthalpies of CP(C)C(Cl)CS(C)(=O)=O (calculated, isolated molecules, 298.15 K, ±0.5 kcal/mol):

| ion formed | atom | deprotonation enthalpy (kcal/mol) |
| --- | --- | --- |
| [CH2-]S(=O)(=O)CC(Cl)P(C)C | C | 361.6 |